**Geometry (computed, gas phase, Å, at the energy minimum)**

20
C7H8F2N2O
F 0.9602 4.0771 -1.0982
H -0.1637 -2.0133 -0.8204
H -2.2956 -3.3563 0.2410
H -3.1531 -1.9985 0.9490
N 1.8152 1.3470 0.6256
C -0.6591 -1.2133 -0.2584
C -1.0377 -1.8355 1.0724
O -0.3490 -1.7065 2.0618
H 2.7269 3.4839 -0.3843
C 1.9248 3.1190 -1.0214
H 1.2043 -0.3271 1.6359
H -1.5612 -0.9721 -0.8198
C -2.2946 -2.6584 1.0783
H -2.3832 -3.1945 2.0173
F 2.4058 2.9650 -2.2859
H -0.1879 1.1933 -1.9966
C 0.2202 -0.0091 -0.1932
C 1.3585 1.8442 -0.5180
C 0.3525 1.0372 -1.0804
N 1.1168 0.2183 0.7956
SMILES: CC(=O)Cc1cc(C(F)F)n[nH]1

24
C7H14FNO
C 2.5042 -0.6741 1.0641
H -1.8856 1.5425 -2.5553
F 0.0370 2.1174 -2.4002
C -1.8109 -0.8857 -0.8911
H 3.0818 0.0448 0.4833
C 0.2211 -1.3407 1.8709
H 0.3756 -2.3628 1.5182
H 2.8751 -0.6602 2.0879
C 1.0147 -0.3599 1.0201
H -0.8471 -1.1296 1.8380
O -2.9843 -0.6082 -1.0624
C -1.2475 2.0889 -1.8643
C 0.5438 -0.3768 -0.4331
H 0.6530 -1.3895 -0.8288
H -2.2122 1.4762 -0.0775
H -1.5912 3.1187 -1.7732
H -1.4289 -1.9152 -0.9506
C -1.2164 1.4133 -0.5159
N -0.8425 0.0157 -0.6103
H 1.1699 0.2778 -1.0406
H 0.8630 0.6480 1.4179
H 2.6953 -1.6684 0.6552
H 0.5408 -1.2955 2.9114
H -0.5086 1.9232 0.1362
SMILES: CC(C)CN(C=O)CCF

15
C5H6O3S
C -0.9868 -0.2309 0.3886
H 2.4582 -1.7462 -1.3692
C 2.0999 -2.2527 -0.4836
O -1.3843 -0.7944 1.3657
H 0.5981 -2.3038 1.0169
H 0.1898 2.2315 -0.4936
H -1.1478 3.3744 -0.1802
H 2.6574 -3.1005 -0.1151
C 0.9921 -1.8296 0.1303
S -1.9637 1.1835 -0.3218
C -0.7081 2.4176 0.0892
C 0.2534 -0.6681 -0.3985
O -3.0887 1.3798 0.6065
H -0.5214 2.3833 1.1604
O 0.5519 -0.0438 -1.3955
SMILES: C=CC(=O)C(=O)[S@](C)=O

31
C13H15N3
H -2.2546 4.9590 1.0247
H 1.4607 0.0592 1.0742
H 0.5370 2.8468 1.1461
H -3.4509 3.7002 0.6608
H -2.5299 4.4423 -0.6497
C -2.1763 -0.7305 -0.4511
C 0.2806 -1.1971 -0.1883
N -1.4571 3.1018 0.5872
C 2.5277 -1.7248 0.5280
C 2.5091 -2.9224 -0.1887
H -0.6075 -2.6509 -1.5019
C 3.6885 -3.8517 -0.1624
H 3.4118 -1.4583 1.0931
C -0.8852 -0.2866 -0.1639
C 1.4354 -0.8708 0.5258
C 0.2599 -2.3891 -0.9124
C -3.1819 0.2197 -0.3997
H 3.6764 -4.4674 0.7378
H -2.3933 -1.7600 -0.6841
C -0.0887 3.5734 0.6408
N -0.6467 0.9851 0.1612
N -2.9751 1.4939 -0.0850
H -4.2071 -0.0509 -0.6214
C -2.4832 4.1054 0.3906
H 1.3321 -4.1478 -1.4955
H 4.6244 -3.2953 -0.1673
C -1.7007 1.8169 0.2043
C 1.3618 -3.2353 -0.9143
H 3.6820 -4.5190 -1.0220
H 0.3237 3.7435 -0.3586
H -0.0728 4.5109 1.1915
SMILES: Cc1ccc(-c2ccnc(N(C)C)n2)cc1

23
C11H8N2OS
H 0.9139 -0.3698 -1.6748
H 0.7394 1.9069 -0.8716
H 1.1445 2.2994 0.8098
O -1.2386 0.9504 -1.9153
H -3.7734 0.6095 -1.5477
C 1.1902 -0.6966 -0.6827
H 1.3619 0.4514 2.5016
N 2.8028 -4.8407 1.1992
H -3.7801 1.3762 0.0552
C 1.6303 -1.9965 -0.4750
C -3.3819 1.4356 -0.9569
H 2.1477 -1.8610 2.8787
N -4.1057 3.7123 -2.0236
C 1.9738 -2.4149 0.8106
C 2.4328 -3.7567 1.0268
C -3.7923 2.7021 -1.5582
C -1.8569 1.3259 -0.9533
C 1.4360 -0.2349 1.6681
C 1.0910 0.1938 0.3856
S -1.1385 1.8257 0.5732
H 1.7108 -2.6874 -1.3014
C 1.8759 -1.5304 1.8870
C 0.6164 1.5996 0.1647
SMILES: N#CCC(=O)SCc1ccc(C#N)cc1

27
C12H11NO3
C -2.1998 2.6427 -0.7804
C -1.3785 1.3736 -0.7432
H -0.3649 1.7993 1.0953
C 1.7940 -1.5762 0.8733
C -0.9903 1.0052 0.6876
H 2.1707 4.1697 -0.5534
H -0.5346 1.7451 -2.6986
H -2.0196 0.5880 -1.1621
C 0.7602 2.5419 -1.2612
C -0.9823 -1.5101 0.6653
H -1.8957 0.9725 1.2929
C -0.1783 1.5084 -1.6944
O 1.0804 -5.0443 0.6698
C 1.0530 -2.7426 0.7787
H 1.6813 0.5620 0.9227
H -2.4043 3.0371 -1.7938
H 0.3396 0.5511 -1.7591
C -0.2696 -0.3115 0.7520
N 1.7548 -4.0315 0.7866
O 2.9710 -4.0140 0.9068
C 1.5079 3.4053 -0.8763
C -0.3299 -2.7341 0.6762
O -2.6255 3.2070 0.1949
H -2.0620 -1.4847 0.5952
C 1.1211 -0.3611 0.8574
H 2.8679 -1.6314 0.9565
H -0.8664 -3.6674 0.6114
SMILES: C#CC[C@H](C=O)Cc1ccc([N+](=O)[O-])cc1